Heats of reaction (computed, isolated molecules, 298.15 K, ±1.8 to 4 kJ/mol):

reaction: type | heat of reaction (kJ/mol)
- COc1ccc(C2CN=NN2)cc1 + ClCl → COc1ccc(C2CN=NN2)c(Cl)c1 + Cl: chlorination of the aromatic ring | -121.5
- COc1ccc(C2CN=NN2)cc1 + ClCl → COc1ccc(C2NN=NC2Cl)cc1 + Cl: chlorination of a saturated carbon | -119.2
- COc1ccc(C2CN=NN2)cc1 + O[N+](=O)[O-] → COc1ccc(C2CN=NN2)c([N+](=O)[O-])c1 + O: nitration of the aromatic ring with nitric acid | -116.2
- COc1ccc(C2CN=NN2)cc1 + ClCl → COc1ccc(C2CN=NN2)cc1Cl + Cl: chlorination of the aromatic ring | -114.7
- COc1ccc(C2CN=NN2)cc1 + ClCl → COc1ccc(C2(Cl)CN=NN2)cc1 + Cl: chlorination of a saturated carbon | -133.0
- COc1ccc(C2CN=NN2)cc1 + O[N+](=O)[O-] → COc1ccc(C2CN=NN2)cc1[N+](=O)[O-] + O: nitration of the aromatic ring with nitric acid | -101.6
- CP(C)C1CN=NN1 + ClCl → CP(C)C1NN=NC1Cl + Cl: chlorination of a saturated carbon | -120.9
- CP(C)C1CN=NN1 + ClCl → CP(CCl)C1CN=NN1 + Cl: chlorination of a saturated carbon | -113.7
- CP(C)N1CCN=N1 + ClCl → CP(C)N1CC(Cl)N=N1 + Cl: chlorination of a saturated carbon | -121.7
- CP(C)N1CCN=N1 + ClCl → CP(CCl)N1CCN=N1 + Cl: chlorination of a saturated carbon | -109.8
- CS(=O)(=O)N1CCN=N1 + ClCl → O=S(=O)(CCl)N1CCN=N1 + Cl: chlorination of a saturated carbon | -93.1
- CS(=O)(=O)N1CCN=N1 + ClCl → CS(=O)(=O)N1N=NCC1Cl + Cl: chlorination of a saturated carbon | -124.9
- CS(=O)C1CN=NN1 + ClCl → CS(=O)C1NN=NC1Cl + Cl: chlorination of a saturated carbon | -112.2
- CS(=O)C1CN=NN1 + ClCl → CS(=O)C1(Cl)CN=NN1 + Cl: chlorination of a saturated carbon | -123.3
- CSN1CCN=N1 + ClCl → CSN1CC(Cl)N=N1 + Cl: chlorination of a saturated carbon | -118.6
- CSN1CCN=N1 + ClCl → ClCSN1CCN=N1 + Cl: chlorination of a saturated carbon | -114.5
- ClC1CN=NN1 + ClCl → ClC1(Cl)CN=NN1 + Cl: chlorination of a saturated carbon | -99.7
- ClC1CN=NN1 + ClCl → ClC1N=NNC1Cl + Cl: chlorination of a saturated carbon | -108.6
- ClC1CN=NN1 + O → OC1CN=NN1 + Cl: exchange of chlorine for hydroxyl | 8.3
- ClC1CN=NN1 → c1c[nH]nn1 + Cl: loss of hydrogen chloride | -40.6
- ClCN1CCN=N1 + ClCl → ClCN1N=NCC1Cl + Cl: chlorination of a saturated carbon | -121.8
- ClCN1CCN=N1 + O → OCN1CCN=N1 + Cl: exchange of chlorine for hydroxyl | 12.1
- ClCN1CCN=N1 + ClCl → ClC(Cl)N1CCN=N1 + Cl: chlorination of a saturated carbon | -105.9